Enthalpies of homolysis of CC(=O)NC1=CC(=O)OC1=O (calculated, gas phase, 298.15 K, ±0.02 eV)

bond: radicals formed; enthalpy of homolysis (eV)
C-N: CC([NH])=O + O=C1[C]=CC(=O)O1; 5.330
C-H: CC(=O)NC1=[C]C(=O)OC1=O + hydrogen atom ([H]); 5.245
N-H: CC(=O)[N]C1=CC(=O)OC1=O + hydrogen atom ([H]); 4.557
C-H: [CH2]C(=O)NC1=CC(=O)OC1=O + hydrogen atom ([H]); 4.243
C-C: methyl radical ([CH3]) + O=[C]NC1=CC(=O)OC1=O; 3.983
C-N: acetyl radical (C[C]=O) + [NH]C1=CC(=O)OC1=O; 3.829